Proton affinities, computed (isolated molecules, 298.15 K, machine-learned potential, ±0.5 kcal/mol):

C#CCCC(C)CN

ion formed	atom	proton affinity (kcal/mol)
C#CCCC(C)C[NH3+]	N	227.2

C#CCCC(C)N

ion formed	atom	proton affinity (kcal/mol)
C#CCCC(C)[NH3+]	N	226.3

C#CCCC(C)N(C)C

ion formed	atom	proton affinity (kcal/mol)
C#CCCC(C)[NH+](C)C	N	234.1

C#CCCC(C)OOC

ion formed	atom	proton affinity (kcal/mol)
C#CCCC(C)[OH+]OC	O	199.2
C#CCCC(C)O[OH+]C	O	198.0

C#CCCC(C)S

ion formed	atom	proton affinity (kcal/mol)
C#CCCC(C)[SH2+]	S	197.1

C=CC(C)CCC#N

ion formed	atom	proton affinity (kcal/mol)
C=CC(C)CCC#[NH+]	N	192.7

C=CC(C)CCC(=O)O

ion formed	atom	proton affinity (kcal/mol)
C=CC(C)CCC(O)=[OH+]	O	200.1

C=CC(C)CCC(=O)OC

ion formed	atom	proton affinity (kcal/mol)
C=CC(C)CCC(=[OH+])OC	O	206.7
C=CC(C)CCC(=O)[OH+]C	O	189.3